**Computed bond dissociation enthalpy by substituent (gas phase, 298.15 K, ±2 kJ/mol)**

substituent: molecule | product | bond dissociation enthalpy (kJ/mol)
- cyano: CN(CC#N)C(=O)CC(C)(C)C | CN([C]=O)CC#N + [CH2]C(C)(C)C | 362
- carboxy: CN(CC(=O)O)C(=O)CC(C)(C)C | CN([C]=O)CC(=O)O + [CH2]C(C)(C)C | 363
- methyl: CCN(C)C(=O)CC(C)(C)C | CCN(C)[C]=O + [CH2]C(C)(C)C | 354
- hydroxymethyl: CN(CCO)C(=O)CC(C)(C)C | CN([C]=O)CCO + [CH2]C(C)(C)C | 363
- dimethylamino: CN(C)CN(C)C(=O)CC(C)(C)C | CN(C)CN(C)[C]=O + [CH2]C(C)(C)C | 353
- ethynyl: C#CCN(C)C(=O)CC(C)(C)C | C#CCN(C)[C]=O + [CH2]C(C)(C)C | 356
- benzyl: CN(CCc1ccccc1)C(=O)CC(C)(C)C | CN([C]=O)CCc1ccccc1 + [CH2]C(C)(C)C | 359
- fluoro: CN(CF)C(=O)CC(C)(C)C | CN([C]=O)CF + [CH2]C(C)(C)C | 359
- H: CN(C)C(=O)CC(C)(C)C | CN(C)[C]=O + [CH2]C(C)(C)C | 353
- methoxy: COCN(C)C(=O)CC(C)(C)C | COCN(C)[C]=O + [CH2]C(C)(C)C | 354
- chloro: CN(CCl)C(=O)CC(C)(C)C | CN([C]=O)CCl + [CH2]C(C)(C)C | 362
- acetyl: CC(=O)CN(C)C(=O)CC(C)(C)C | CC(=O)CN(C)[C]=O + [CH2]C(C)(C)C | 364